## Electron affinities of radicals, computed (gas phase, 298.15 K, ±0.02 eV)

radical	anion	electron affinity (eV)
CCOc1nnc(C=N[O])cc1N	CCOc1nnc(C=N[O-])cc1N	1.991
CCOc1nnc(C=NO)cc1[NH]	CCOc1nnc(C=NO)cc1[NH-]	2.970
CCOC1=NN=C(F)[N]1	CCOc1nnc(F)[n-]1	3.135
CCOC1=N[N]N=N1	CCOc1nn[n-]n1	3.589